Conformers, computed (gas phase, atoms numbered as in the SMILES, hydrogens last, ±0.004 eV)

CC(C)(C)[C@H]1CCC[C@@H](CO)C1:

conformer: shape, ΔE (eV)
1: C1-C2-C5-C6 58°; C8-C9-C10-O11 -174°; C9-C10-O11-H32 -179°; C2 on C5 equatorial; C10 on C9 equatorial, 0.000
2: C1-C2-C5-C6 176°; C8-C9-C10-O11 -177°; C9-C10-O11-H32 63°; C2 on C5 equatorial; C10 on C9 equatorial, 0.002
3: C1-C2-C5-C6 -63°; C8-C9-C10-O11 -63°; C9-C10-O11-H32 68°; C2 on C5 equatorial; C10 on C9 equatorial, 0.002
4: C1-C2-C5-C6 -63°; C8-C9-C10-O11 -62°; C9-C10-O11-H32 178°; C2 on C5 equatorial; C10 on C9 equatorial, 0.004
5: C1-C2-C5-C6 168°; C8-C9-C10-O11 -62°; C9-C10-O11-H32 -61°, 0.214

CC(C)(C)[C@H]1CCC[C@@H](F)C1:

1: C1-C2-C5-C6 58°; C2 on C5 equatorial; F10 on C9 equatorial, 0.000
2: C1-C2-C5-C6 -54°, 0.216
3: C1-C2-C5-C6 -55°, 0.259

CC(C)(C)[C@H]1CCC[C@H](O)C1:

1: C1-C2-C5-C6 177°; C8-C9-O10-H29 58°; C2 on C5 equatorial; O10 on C9 axial, 0.000
2: C1-C2-C5-C6 168°; C8-C9-O10-H29 175°, 0.195
3: C1-C2-C5-C6 66°; C8-C9-O10-H29 62°, 0.216
4: C1-C2-C5-C6 66°; C8-C9-O10-H29 -176°, 0.226
5: C1-C2-C5-C6 -176°; C8-C9-O10-H29 -62°, 0.273

CC(C)(C)[C@H]1CCC[C@@H](O)C1:

1: C1-C2-C5-C6 58°; C8-C9-O10-H29 178°; C2 on C5 equatorial; O10 on C9 equatorial, 0.000
2: C1-C2-C5-C6 58°; C8-C9-O10-H29 -56°; C2 on C5 equatorial; O10 on C9 equatorial, 0.000
3: C1-C2-C5-C6 -71°; C8-C9-O10-H29 -63°, 0.221
4: C1-C2-C5-C6 -71°; C8-C9-O10-H29 173°, 0.227
5: C1-C2-C5-C6 -176°; C8-C9-O10-H29 -54°, 0.264

CC(C)(C)[C@H]1CCC[C@H](S)C1:

1: C1-C2-C5-C6 -63°; C8-C9-S10-H29 62°; C2 on C5 equatorial; S10 on C9 axial, 0.000
2: C1-C2-C5-C6 58°; C8-C9-S10-H29 -64°; C2 on C5 equatorial; S10 on C9 axial, 0.001
3: C1-C2-C5-C6 -172°; C8-C9-S10-H29 -63°; C2 on C5 axial; S10 on C9 equatorial, 0.151
4: C1-C2-C5-C6 71°; C8-C9-S10-H29 -179°; C2 on C5 axial; S10 on C9 equatorial, 0.160
5: C1-C2-C5-C6 49°; C8-C9-S10-H29 173°, 0.168

CC(C)(C)[C@H]1CCC[C@@H](S)C1:

1: C1-C2-C5-C6 57°; C8-C9-S10-H29 63°; C2 on C5 equatorial; S10 on C9 equatorial, 0.000
2: C1-C2-C5-C6 -64°; C8-C9-S10-H29 -57°; C2 on C5 equatorial; S10 on C9 equatorial, 0.009
3: C1-C2-C5-C6 -71°; C8-C9-S10-H29 -64°, 0.228
4: C1-C2-C5-C6 167°; C8-C9-S10-H29 65°, 0.245
5: C1-C2-C5-C6 -54°; C8-C9-S10-H29 -51°, 0.268